Calculated positions (bohr), displacements from the relaxed shape (bohr), forces (hartree/bohr, ±0.00018) and work on the way back, half of force times distance (hartree), distorted molecules. Atoms in the order of the SMILES, hydrogens last

## C#CC/C=C\[C@H](N)OC=C

atom,x (bohr),y (bohr),z (bohr),dx (bohr),dy (bohr),dz (bohr),Fx (hartree/bohr),Fy (hartree/bohr),Fz (hartree/bohr),work (hartree)
C1,-1.742,5.190,-4.191,-0.007,-0.074,-0.048,0.0825,-0.0352,0.0955,0.0013
C2,-0.234,4.557,-2.440,0.038,-0.103,0.064,-0.0844,0.0374,-0.1031,0.0068
C3,1.498,3.753,-0.550,-0.004,-0.097,-0.009,-0.0244,0.0642,0.0372,0.0032
C4,2.698,1.505,-1.104,0.028,0.170,0.075,0.0368,-0.1484,-0.0311,0.0133
C5,2.061,-0.869,-0.102,-0.026,-0.035,-0.057,0.0731,0.0586,-0.0479,0.0006
C6,0.417,-1.090,1.946,0.230,-0.003,-0.114,-0.1051,-0.0097,0.0916,0.0173
N7,1.138,-0.121,4.456,-0.042,-0.003,0.078,0.0717,-0.0101,-0.0357,0.0029
O8,-0.452,-3.777,2.360,0.026,-0.075,-0.017,0.0171,0.0407,-0.0094,0.0012
C9,-2.049,-4.565,0.579,-0.030,0.151,-0.017,0.0067,-0.1287,0.0763,0.0105
C10,-2.871,-3.804,-1.542,0.017,-0.167,-0.030,0.0356,0.1424,-0.0360,0.0110
H11,-2.991,5.764,-5.570,0.035,-0.048,0.007,-0.0177,0.0078,-0.0194,0.0006
H12,2.941,5.145,-0.359,-0.046,-0.126,-0.001,0.0115,0.0198,0.0016,0.0015
H13,0.511,3.829,1.251,-0.038,0.072,-0.028,0.0013,-0.0083,0.0048,0.0004
H14,4.077,1.375,-2.760,0.040,0.048,-0.056,-0.0200,0.0090,0.0260,0.0009
H15,3.125,-2.541,-0.632,0.141,0.035,0.004,-0.0024,0.0030,-0.0042,0.0001
H16,-1.439,-0.107,1.589,0.116,-0.035,-0.028,0.0163,-0.0056,-0.0025,-0.0011
H17,0.030,-0.487,5.908,0.052,0.006,0.091,-0.0253,-0.0101,0.0056,0.0004
H18,2.891,-0.947,4.918,0.029,-0.017,0.141,-0.0242,0.0154,-0.0056,0.0009
H19,-2.560,-6.703,1.141,-0.043,-0.073,0.036,0.0079,0.0485,-0.0118,0.0022
H20,-3.997,-4.821,-2.660,0.136,-0.090,0.037,-0.0417,-0.0372,-0.0381,0.0019
H21,-2.335,-1.681,-2.143,0.066,0.071,-0.032,-0.0155,-0.0533,0.0061,0.0025

Sum of the work: 0.0784 hartree. Energy above the relaxed shape: 0.0796 hartree

## CC(=O)N/C=C\N(C)CP(C)C

atom,x (bohr),y (bohr),z (bohr),dx (bohr),dy (bohr),dz (bohr),Fx (hartree/bohr),Fy (hartree/bohr),Fz (hartree/bohr),work (hartree)
C1,0.991,6.657,1.340,0.035,-0.221,0.017,-0.0473,0.1437,-0.0355,0.0170
C2,1.147,4.957,3.152,-0.086,0.076,-0.185,0.0498,-0.1702,0.2514,0.0319
O3,1.278,5.202,5.764,-0.012,-0.174,0.185,-0.0160,0.0116,-0.1378,0.0137
N4,1.631,2.395,2.388,0.180,-0.066,-0.056,-0.0305,0.0976,-0.1090,0.0029
C5,1.951,0.368,3.795,0.049,-0.027,-0.204,0.0076,0.0212,0.1437,0.0148
C6,2.190,-1.962,3.126,0.117,-0.018,0.061,0.0069,-0.0953,-0.0297,-0.0004
N7,1.891,-2.468,0.485,0.169,-0.062,0.050,-0.0408,0.0120,-0.0362,0.0047
C8,3.524,-4.460,-0.498,0.179,-0.006,-0.064,-0.1280,-0.0374,-0.0322,0.0103
C9,-1.069,-2.846,-0.383,-0.127,0.047,-0.231,0.0726,-0.0273,0.1146,0.0185
P10,-1.602,-2.665,-3.521,0.018,-0.111,0.050,-0.0204,-0.0066,-0.0505,0.0011
C11,-1.138,0.680,-3.765,0.261,-0.224,0.037,-0.1303,0.0624,-0.0244,0.0244
C12,-5.121,-2.974,-3.047,-0.054,-0.085,0.306,0.0380,0.0697,-0.1029,0.0197
H13,0.210,6.017,-0.308,-0.056,-0.099,0.150,-0.0141,-0.0195,-0.0464,0.0021
H14,-0.380,8.199,2.030,-0.055,-0.127,0.023,0.0210,-0.0189,-0.0100,-0.0005
H15,2.711,7.624,1.037,-0.083,-0.123,0.035,0.0216,0.0088,-0.0061,0.0015
H16,1.507,2.336,0.289,0.054,0.209,-0.283,0.0076,-0.0187,0.0658,0.0111
H17,2.024,0.754,6.097,-0.048,-0.071,0.114,-0.0016,-0.0020,-0.0681,0.0038
H18,2.641,-3.709,4.472,0.193,-0.174,0.167,-0.0123,0.0437,-0.0258,0.0071
H19,2.993,-6.069,0.640,0.084,0.172,0.110,0.0076,-0.0216,0.0015,0.0015
H20,3.082,-5.026,-2.582,-0.013,-0.300,-0.126,0.0112,0.0188,0.0371,0.0052
H21,5.257,-3.999,-0.147,-0.050,-0.032,-0.081,0.1072,0.0258,0.0116,0.0036
H22,-2.055,-1.485,0.765,0.038,0.047,-0.124,-0.0047,0.0116,0.0007,-0.0001
H23,-1.623,-4.679,0.478,-0.097,0.120,0.030,0.0008,0.0026,-0.0099,0.0000
H24,-2.190,1.470,-5.671,-0.065,-0.045,-0.040,0.0343,-0.0212,0.0405,0.0014
H25,0.540,1.552,-3.542,-0.040,0.084,0.153,0.0685,0.0121,-0.0062,0.0013
H26,-2.308,2.018,-2.280,0.165,0.175,0.029,0.0164,-0.0409,-0.0243,0.0026
H27,-5.916,-1.443,-2.138,-0.040,0.186,-0.204,-0.0156,0.0211,0.0409,0.0019
H28,-5.584,-4.763,-2.780,-0.040,0.070,0.094,-0.0228,-0.0778,0.0321,0.0008
H29,-5.971,-2.628,-5.002,-0.059,-0.164,0.179,0.0131,-0.0053,0.0152,-0.0014

Sum of the work: 0.2005 hartree. Energy above the relaxed shape: 0.2064 hartree